Conformers (computed, gas phase, atoms numbered as in the SMILES, hydrogens last, ±0.004 eV):

COC(=O)/C=C/[C@@H](O)S

{"conformer": "1", "shape": "C1-O2-C3-O4 0°; O2-C3-C5-C6 -1°; C5-C6-C7-O8 -7°; C6-C7-O8-H16 168°; C6-C7-S9-H17 -54°", "relative_energy_ev": 0.000}
{"conformer": "2", "shape": "C1-O2-C3-O4 0°; O2-C3-C5-C6 179°; C5-C6-C7-O8 -1°; C6-C7-O8-H16 75°; C6-C7-S9-H17 170°", "relative_energy_ev": 0.004}
{"conformer": "3", "shape": "C1-O2-C3-O4 0°; O2-C3-C5-C6 -1°; C5-C6-C7-O8 -1°; C6-C7-O8-H16 74°; C6-C7-S9-H17 169°", "relative_energy_ev": 0.029}
{"conformer": "4", "shape": "C1-O2-C3-O4 0°; O2-C3-C5-C6 178°; C5-C6-C7-O8 128°; C6-C7-O8-H16 167°; C6-C7-S9-H17 -56°", "relative_energy_ev": 0.032}
{"conformer": "5", "shape": "C1-O2-C3-O4 -1°; O2-C3-C5-C6 -1°; C5-C6-C7-O8 128°; C6-C7-O8-H16 167°; C6-C7-S9-H17 -56°", "relative_energy_ev": 0.053}

CS[C@@]1(O)CO[C@@H](C(=O)CCO)C1

{"conformer": "1", "shape": "C1-S2-C3-O4 -64°; S2-C3-O4-H17 -47°; O6-C7-C8-O9 167°; C7-C8-C10-C11 179°; C8-C10-C11-O12 63°; hydrogen bond O12-H···O9 2.16 Å", "relative_energy_ev": 0.000}
{"conformer": "2", "shape": "C1-S2-C3-O4 -62°; S2-C3-O4-H17 -54°; O6-C7-C8-O9 -164°; C7-C8-C10-C11 172°; C8-C10-C11-O12 64°; hydrogen bond O12-H···O9 2.16 Å", "relative_energy_ev": 0.035}
{"conformer": "3", "shape": "C1-S2-C3-O4 59°; S2-C3-O4-H17 56°; O6-C7-C8-O9 137°; C7-C8-C10-C11 177°; C8-C10-C11-O12 63°; hydrogen bond O12-H···O9 2.17 Å", "relative_energy_ev": 0.053}
{"conformer": "4", "shape": "C1-S2-C3-O4 74°; S2-C3-O4-H17 39°; O6-C7-C8-O9 166°; C7-C8-C10-C11 162°; C8-C10-C11-O12 -66°", "relative_energy_ev": 0.075}
{"conformer": "5", "shape": "C1-S2-C3-O4 62°; S2-C3-O4-H17 53°; O6-C7-C8-O9 118°; C7-C8-C10-C11 100°; C8-C10-C11-O12 -79°; hydrogen bond O12-H···O6 1.90 Å", "relative_energy_ev": 0.128}

CS[C@@]1(O)CO[C@H](C(=O)CCO)C1

{"conformer": "1", "shape": "C1-S2-C3-O4 -62°; S2-C3-O4-H17 -59°; O6-C7-C8-O9 -170°; C7-C8-C10-C11 180°; C8-C10-C11-O12 -63°; hydrogen bond O12-H···O9 2.16 Å", "relative_energy_ev": 0.000}
{"conformer": "2", "shape": "C1-S2-C3-O4 62°; S2-C3-O4-H17 53°; O6-C7-C8-O9 -174°; C7-C8-C10-C11 -179°; C8-C10-C11-O12 -63°; hydrogen bond O12-H···O9 2.16 Å", "relative_energy_ev": 0.030}
{"conformer": "3", "shape": "C1-S2-C3-O4 63°; S2-C3-O4-H17 44°; O6-C7-C8-O9 161°; C7-C8-C10-C11 -176°; C8-C10-C11-O12 62°; hydrogen bond O12-H···O9 2.20 Å", "relative_energy_ev": 0.091}
{"conformer": "4", "shape": "C1-S2-C3-O4 -60°; S2-C3-O4-H17 -61°; O6-C7-C8-O9 -169°; C7-C8-C10-C11 62°; C8-C10-C11-O12 -92°; hydrogen bond O12-H···O6 1.87 Å", "relative_energy_ev": 0.100}
{"conformer": "5", "shape": "C1-S2-C3-O4 -60°; S2-C3-O4-H17 -65°; O6-C7-C8-O9 -158°; C7-C8-C10-C11 58°; C8-C10-C11-O12 50°", "relative_energy_ev": 0.108}

NS(=O)(=O)C1CCCCCC1

{"conformer": "1", "shape": "H12-N1-S2-O3 126°; N1-S2-C5-C6 -170°", "relative_energy_ev": 0.000}
{"conformer": "2", "shape": "H12-N1-S2-O3 4°; N1-S2-C5-C6 62°", "relative_energy_ev": 0.008}
{"conformer": "3", "shape": "H12-N1-S2-O3 -126°; N1-S2-C5-C6 59°", "relative_energy_ev": 0.014}
{"conformer": "4", "shape": "H12-N1-S2-O3 4°; N1-S2-C5-C6 171°", "relative_energy_ev": 0.118}
{"conformer": "5", "shape": "H12-N1-S2-O3 -130°; N1-S2-C5-C6 61°", "relative_energy_ev": 0.136}

O=S(=O)(C[C@@H](F)Oc1cccnc1)c1cccnc1

{"conformer": "1", "shape": "O1-S2-C4-C5 -175°; S2-C4-C5-F6 165°; C4-C5-O7-C8 164°; C5-O7-C8-C9 17°; O1-S2-C14-C15 144°", "relative_energy_ev": 0.000}
{"conformer": "2", "shape": "O1-S2-C4-C5 -169°; S2-C4-C5-F6 166°; C4-C5-O7-C8 165°; C5-O7-C8-C9 16°; O1-S2-C14-C15 -27°", "relative_energy_ev": 0.015}
{"conformer": "3", "shape": "O1-S2-C4-C5 169°; S2-C4-C5-F6 68°; C4-C5-O7-C8 165°; C5-O7-C8-C9 18°; O1-S2-C14-C15 26°", "relative_energy_ev": 0.071}
{"conformer": "4", "shape": "O1-S2-C4-C5 171°; S2-C4-C5-F6 70°; C4-C5-O7-C8 163°; C5-O7-C8-C9 -160°; O1-S2-C14-C15 27°", "relative_energy_ev": 0.088}

C=C(CO/C=C/C(C)=O)[C@@H]1CO1

{"conformer": "1", "shape": "C1-C2-C3-O4 -123°; C2-C3-O4-C5 -178°; C3-O4-C5-C6 -1°; C5-C6-C7-C8 1°; C1-C2-C10-C11 71°", "relative_energy_ev": 0.000}
{"conformer": "2", "shape": "C1-C2-C3-O4 -138°; C2-C3-O4-C5 74°; C3-O4-C5-C6 1°; C5-C6-C7-C8 1°; C1-C2-C10-C11 68°", "relative_energy_ev": 0.004}
{"conformer": "3", "shape": "C1-C2-C3-O4 122°; C2-C3-O4-C5 179°; C3-O4-C5-C6 1°; C5-C6-C7-C8 1°; C1-C2-C10-C11 72°", "relative_energy_ev": 0.010}
{"conformer": "4", "shape": "C1-C2-C3-O4 2°; C2-C3-O4-C5 -180°; C3-O4-C5-C6 0°; C5-C6-C7-C8 0°; C1-C2-C10-C11 72°", "relative_energy_ev": 0.037}
{"conformer": "5", "shape": "C1-C2-C3-O4 -10°; C2-C3-O4-C5 -79°; C3-O4-C5-C6 4°; C5-C6-C7-C8 0°; C1-C2-C10-C11 70°", "relative_energy_ev": 0.046}